**Vibrations (computed, gas phase, harmonic)**

C=C/C=C(/C(N)=O)C(=O)c1ccco1, C10H9NO3

Frequencies (harmonic, cm-1): 42, 61, 66, 82, 122, 154, 190, 205, 242, 284, 337, 378, 392, 426, 463, 524, 593, 605, 624, 650, 676, 732, 758, 778, 797, 857, 882, 900, 905, 947, 956, 971, 975, 1024, 1038, 1104, 1116, 1130, 1200, 1224, 1260, 1303, 1329, 1361, 1389, 1435, 1458, 1506, 1602, 1616, 1628, 1676, 1698, 1757, 3150, 3158, 3186, 3248, 3263, 3273, 3289, 3566, 3713
Zero-point energy: 109.0 kcal/mol
Entropy at 298.15 K (vibrations below 60 cm^-1 counted as 60): 476.4 J/(mol K)
Rotational constants (GHz): 0.908, 0.544, 0.403

C=C/C=C(\C(N)=O)C(=O)c1ccco1, C10H9NO3

Frequencies (harmonic, cm-1): 46, 48, 58, 89, 125, 168, 184, 218, 264, 306, 313, 363, 396, 407, 455, 530, 584, 600, 616, 663, 693, 751, 772, 780, 811, 835, 859, 900, 907, 944, 954, 965, 984, 1032, 1038, 1101, 1132, 1149, 1191, 1233, 1263, 1310, 1321, 1335, 1406, 1425, 1459, 1508, 1602, 1612, 1621, 1671, 1681, 1744, 3145, 3168, 3226, 3248, 3265, 3278, 3291, 3545, 3713
Zero-point energy: 109.1 kcal/mol
Entropy at 298.15 K (vibrations below 60 cm^-1 counted as 60): 475.5 J/(mol K)
Rotational constants (GHz): 0.993, 0.509, 0.367

C=CCc1cccc(/C=C\CO)c1, C12H14O

Frequencies (harmonic, cm-1): 28, 39, 70, 106, 120, 127, 174, 240, 269, 296, 334, 374, 421, 442, 474, 512, 561, 569, 651, 690, 713, 743, 756, 826, 895, 929, 930, 937, 942, 954, 974, 994, 1002, 1017, 1024, 1068, 1072, 1082, 1111, 1177, 1186, 1206, 1210, 1244, 1264, 1325, 1328, 1344, 1366, 1371, 1406, 1446, 1450, 1473, 1483, 1508, 1522, 1631, 1653, 1690, 1691, 3025, 3039, 3061, 3088, 3144, 3145, 3154, 3166, 3173, 3174, 3179, 3200, 3240, 3836
Zero-point energy: 143.0 kcal/mol
Entropy at 298.15 K (vibrations below 60 cm^-1 counted as 60): 471.9 J/(mol K)
Rotational constants (GHz): 0.985, 0.573, 0.406

CC(C)C/C=N/CC(=O)O, C7H13NO2

Frequencies (harmonic, cm-1): 26, 48, 61, 107, 140, 201, 232, 257, 297, 315, 368, 403, 422, 496, 567, 594, 658, 754, 818, 882, 892, 932, 949, 968, 983, 1012, 1060, 1093, 1152, 1189, 1202, 1232, 1248, 1262, 1300, 1332, 1371, 1383, 1410, 1412, 1417, 1427, 1466, 1477, 1493, 1501, 1512, 1515, 1734, 1851, 3010, 3015, 3028, 3030, 3032, 3038, 3092, 3092, 3103, 3107, 3114, 3117, 3612
Zero-point energy: 124.1 kcal/mol
Entropy at 298.15 K (vibrations below 60 cm^-1 counted as 60): 443.3 J/(mol K)
Rotational constants (GHz): 3.221, 0.505, 0.475

CC(C)C/C=N\CC(=O)O, C7H13NO2

Frequencies (harmonic, cm-1): 26, 48, 64, 78, 166, 209, 234, 252, 272, 361, 371, 426, 474, 511, 574, 593, 669, 790, 815, 882, 902, 926, 938, 964, 983, 1005, 1017, 1048, 1150, 1183, 1203, 1242, 1250, 1266, 1299, 1339, 1371, 1382, 1410, 1420, 1427, 1439, 1448, 1486, 1495, 1503, 1513, 1517, 1727, 1847, 3019, 3028, 3031, 3036, 3048, 3091, 3100, 3101, 3104, 3108, 3115, 3117, 3557
Zero-point energy: 124.3 kcal/mol
Entropy at 298.15 K (vibrations below 60 cm^-1 counted as 60): 442.0 J/(mol K)
Rotational constants (GHz): 3.049, 0.526, 0.502

CP(C)[C@]1(F)C[C@@H](NO)[C@]1(S)Oc1nc(Cl)n[nH]1, C8H13ClFN4O2PS

Frequencies (harmonic, cm-1): 28, 62, 70, 73, 93, 108, 136, 150, 174, 183, 191, 198, 208, 218, 240, 245, 252, 268, 290, 305, 320, 336, 368, 387, 432, 458, 478, 515, 561, 620, 664, 683, 692, 728, 731, 744, 781, 801, 840, 874, 879, 904, 918, 920, 977, 980, 1002, 1026, 1051, 1074, 1104, 1123, 1137, 1146, 1168, 1192, 1231, 1263, 1274, 1318, 1323, 1335, 1346, 1368, 1410, 1465, 1467, 1472, 1478, 1482, 1488, 1498, 1532, 1616, 2714, 3039, 3042, 3081, 3109, 3127, 3127, 3134, 3153, 3156, 3414, 3477, 3824
Zero-point energy: 141.3 kcal/mol
Entropy at 298.15 K (vibrations below 60 cm^-1 counted as 60): 596.6 J/(mol K)
Rotational constants (GHz): 0.477, 0.200, 0.170